Isomers (computed, gas phase, 298.15 K)

C6H12N2O2 (±0.8 kJ/mol):

isomer: relative enthalpy (kJ/mol)
NC(=O)[C@@H]1CCC[C@@H](O)N1: 3
NC(=O)[C@@H]1CCC[C@H](O)N1: 0

C2H5N5S (±1.5 kJ/mol):

NNc1nn[nH]c1S: 70
NCNc1nnns1: 0

C17H28F3NO3 (±4 kJ/mol):

CO[C@@H]1[C@@H]2CC[C@@H](CO)[C@H]2CCC[C@H]2CNCC[C@@]21OC(F)(F)F: 10
CC(=O)[C@@H]1CCCO[C@@H](N[C@@H]2C[C@@H](F)CCO2)C[C@H]1CCC(F)F: 0

C15H32N3O2PS (±1.3 kJ/mol):

CC(C)[C@@H]1NCN[C@@H]2CCNCC[C@@H](S(=O)(=O)CP(C)C)[C@@H]21: 26
CC(C)[C@@H]1NCN[C@@H]2CCNCC[C@H](S(=O)(=O)CP(C)C)[C@@H]21: 24
CC(C)[C@@H]1NCN[C@@H]2CCNCC[C@@H](S(=O)(=O)CP(C)C)[C@H]21: 12
CC(C)[C@@H]1NCN[C@@H]2CCNCC[C@H](S(=O)(=O)CP(C)C)[C@H]21: 0

C14H24N2O5SSi (±1.4 kJ/mol):

C[Si](C)(C)[C@@]1(CCCc2ccco2)O[C@@H](C(N)=O)[C@@H]1S(N)(=O)=O: 9
C[Si](C)(C)[C@@]1(CCCc2ccco2)O[C@H](C(N)=O)[C@@H]1S(N)(=O)=O: 7
C[Si](C)(C)[C@@]1(CCCc2ccco2)O[C@@H](C(N)=O)[C@H]1S(N)(=O)=O: 6
C[Si](C)(C)[C@@]1(CCCc2ccco2)O[C@H](C(N)=O)[C@H]1S(N)(=O)=O: 0

C12H14N2O2S2 (±3 kJ/mol):

CS(=O)(=O)c1sncc1CCCc1ccncc1: 49
CC(C)c1ccc(S(=O)(=O)Nc2cscn2)cc1: 0